# Conformers of NNc1ncnnc1O[C@H](O)[C@@H]1CCN1, calculated (gas phase, atoms numbered as in the SMILES, hydrogens last, ±0.1 kcal/mol)

| conformer | shape | energy above the lowest (kcal/mol) |
| --- | --- | --- |
| 1 | H16-N1-N2-C3 -75°; N1-N2-C3-N4 9°; N7-C8-O9-C10 -5°; C8-O9-C10-O11 -159°; O9-C10-O11-H21 -87°; hydrogen bond O11-H···N15 2.03 Å | 0.00 |
| 2 | H16-N1-N2-C3 -47°; N1-N2-C3-N4 -5°; N7-C8-O9-C10 5°; C8-O9-C10-O11 -66°; O9-C10-O11-H21 74°; hydrogen bond O11-H···N7 2.15 Å | 0.74 |
| 3 | H16-N1-N2-C3 38°; N1-N2-C3-N4 9°; N7-C8-O9-C10 5°; C8-O9-C10-O11 -66°; O9-C10-O11-H21 72°; hydrogen bond O11-H···N7 2.12 Å | 2.08 |
| 4 | H16-N1-N2-C3 -39°; N1-N2-C3-N4 -9°; N7-C8-O9-C10 -4°; C8-O9-C10-O11 54°; O9-C10-O11-H21 -66°; hydrogen bond O11-H···N7 2.03 Å | 4.00 |